Conformers, computed (gas phase, atoms numbered as in the SMILES, hydrogens last, from a machine-learned potential, ±0.4 kJ/mol)

O=C/C(=C\[C@H]1CO1)C1CC1

conformer	shape	energy above the lowest (kJ/mol)
1	O1-C2-C3-C4 -175°; C3-C4-C5-C6 148°; C2-C3-C8-C9 164°	0.00
2	O1-C2-C3-C4 -179°; C3-C4-C5-C6 -92°; C2-C3-C8-C9 166°	5.74
3	O1-C2-C3-C4 178°; C3-C4-C5-C6 -95°; C2-C3-C8-C9 -157°	6.41
4	O1-C2-C3-C4 176°; C3-C4-C5-C6 -96°; C2-C3-C8-C9 -163°	6.55
5	O1-C2-C3-C4 176°; C3-C4-C5-C6 -98°; C2-C3-C8-C9 -33°	6.61

O=C/C(=C/CO)C1CC1

conformer	shape	energy above the lowest (kJ/mol)
1	O1-C2-C3-C4 176°; C3-C4-C5-O6 140°; C4-C5-O6-H14 -66°; C2-C3-C7-C8 -139°	0.00
2	O1-C2-C3-C4 -177°; C3-C4-C5-O6 -152°; C4-C5-O6-H14 -180°; C2-C3-C7-C8 68°	1.31
3	O1-C2-C3-C4 175°; C3-C4-C5-O6 -132°; C4-C5-O6-H14 -172°; C2-C3-C7-C8 -128°	2.12
4	O1-C2-C3-C4 -5°; C3-C4-C5-O6 -130°; C4-C5-O6-H14 59°; C2-C3-C7-C8 -124°	9.00
5	O1-C2-C3-C4 1°; C3-C4-C5-O6 -125°; C4-C5-O6-H14 -169°; C2-C3-C7-C8 -127°	11.08

O=C/C(=C\CO)C1CC1

conformer	shape	energy above the lowest (kJ/mol)
1	O1-C2-C3-C4 18°; C3-C4-C5-O6 -71°; C4-C5-O6-H14 73°; C2-C3-C7-C8 151°; hydrogen bond O6-H···O1 2.00 Å	0.00
2	O1-C2-C3-C4 3°; C3-C4-C5-O6 176°; C4-C5-O6-H14 179°; C2-C3-C7-C8 -82°	3.95
3	O1-C2-C3-C4 176°; C3-C4-C5-O6 127°; C4-C5-O6-H14 -62°; C2-C3-C7-C8 -163°	4.58
4	O1-C2-C3-C4 13°; C3-C4-C5-O6 161°; C4-C5-O6-H14 -74°; C2-C3-C7-C8 -82°	6.87

O=C/C(=C/F)C1CC1

conformer	shape	energy above the lowest (kJ/mol)
1	O1-C2-C3-C4 180°; C2-C3-C6-C7 36°	0.00
2	O1-C2-C3-C4 -180°; C2-C3-C6-C7 -143°	2.78
3	O1-C2-C3-C4 178°; C2-C3-C6-C7 -84°	6.81
4	O1-C2-C3-C4 0°; C2-C3-C6-C7 -35°	13.41

O=C/C(=C\O)C1CC1

conformer	shape	energy above the lowest (kJ/mol)
1	O1-C2-C3-C4 0°; C3-C4-O5-H11 -1°; C2-C3-C6-C7 -139°; hydrogen bond O5-H···O1 1.69 Å	0.00
2	O1-C2-C3-C4 0°; C3-C4-O5-H11 0°; C2-C3-C6-C7 -35°; hydrogen bond O5-H···O1 1.69 Å	5.58

O=C/C(=C/OC(F)(F)F)C1CC1

conformer	shape	energy above the lowest (kJ/mol)
1	O1-C2-C3-C4 -179°; C3-C4-O5-C6 177°; C4-O5-C6-F7 179°; C2-C3-C10-C11 36°	0.00
2	O1-C2-C3-C4 177°; C3-C4-O5-C6 179°; C4-O5-C6-F7 180°; C2-C3-C10-C11 -141°	7.54
3	O1-C2-C3-C4 0°; C3-C4-O5-C6 -177°; C4-O5-C6-F7 -59°; C2-C3-C10-C11 -128°	12.66
4	O1-C2-C3-C4 0°; C3-C4-O5-C6 -179°; C4-O5-C6-F7 -60°; C2-C3-C10-C11 -142°	14.17